# Bonds broken and formed, computed (gas phase, 298.15 K, bond dissociation enthalpies in kcal/mol, ±0.6 kcal/mol)

COC(=O)CC(C)CC(=O)O + OO → COC(=O)CC(C)CO + O=C(O)O: ΔH -63.4 kcal/mol
  broken: C-C in COC(=O)CC(C)CC(=O)O 93.4, O-O in OO 50.1
  formed: C-O in COC(=O)CC(C)CO 95.7, C-O in O=C(O)O 111.2